## Calculated enthalpies of isomers of C18H22N2O3S (isolated molecules, 298.15 K, machine-learned potential, ±0.3 kcal/mol)

isomer: enthalpy above the lowest of these (kcal/mol)
- O=C(O)c1sccc1O[C@H]1CCCN[C@H](CNc2ccccc2)C1: 0.9
- O=C(O)c1sccc1O[C@H]1CCCN[C@@H](CNc2ccccc2)C1: 0.0